## Tautomers, calculated (isolated molecules, 298.15 K, machine-learned potential, ±0.4 kcal/mol)

tautomer A           tautomer B           ΔH (A to B) (kcal/mol)  ΔG (A to B) (kcal/mol)  B at equilibrium (%)
COCN=CC=CO           COCN=CCC=O           4.8                     3.0                     <1
COCNC=CC=O           COCN=CCC=O           6.3                     5.8                     <1
C=C(O)CC(O)C(C)O     CC(=O)CC(O)C(C)O     -11.7                   -12.6                   >99
CC(O)=CC(O)C(C)O     CC(=O)CC(O)C(C)O     -10.9                   -11.3                   >99
OC(O)=C1CCNC1        O=C(O)C1CCNC1        -25.7                   -24.2                   >99
COC(O)=CN=CCN        COC(=O)CN=CCN        -16.9                   -17.9                   >99
NN=c1cn[nH][nH]c1=S  NNc1cnnnc1S          -3.3                    -3.6                    >99
NNc1c[nH]nnc1=S      NNc1cnnnc1S          -1.2                    -1.6                    94
NNC1C=NN=NC1=S       NNc1cnnnc1S          -35.3                   -35.1                   >99
N=NC1=CNNN=C1S       NNc1cnnnc1S          -26.2                   -26.2                   >99
CSC1=CN=CC(=S)C1     CSc1cncc(S)c1        -26.2                   -26.0                   >99
CN(CN)C(O)=CCO       CN(CN)C(=O)CCO       -23.7                   -24.1                   >99
C=CC(O)=CC(C)(C)C    C=CC(=O)CC(C)(C)C    -9.5                    -9.0                    >99
CC(N)(O)C(=N)O       CC(N)(O)C(N)=O       -15.1                   -15.2                   >99
OC1=CCC(O)CC1O       O=C1CCC(O)CC1O       -12.0                   -11.9                   >99
OC1=CC(O)CCC1O       O=C1CCC(O)CC1O       -11.3                   -11.0                   >99
O=C1CC(O)CCC1O       O=C1CCC(O)CC1O       -0.1                    -0.1                    52
OC1=C(O)CC(O)CC1     O=C1CCC(O)CC1O       -9.1                    -8.7                    >99
N=C(O)C=C1N=CON1     NC(=O)Cc1ncon1       -34.5                   -35.3                   >99
NC(O)=Cc1ncon1       NC(=O)Cc1ncon1       -11.4                   -12.2                   >99
NC(=O)C=C1N=CON1     NC(=O)Cc1ncon1       -19.9                   -20.4                   >99
N=C(O)Cc1ncon1       NC(=O)Cc1ncon1       -12.7                   -12.8                   >99
[O-][N+](O)=C1CSCS1  O=[N+]([O-])C1CSCS1  -9.6                    -9.3                    >99